Calculated positions (Å) and forces (eV/Å, ±0.009), one bond to hydrogen stretched or pressed. Atoms in the order of the SMILES, hydrogens last

| molecule | bond | relaxed length (Å) | length (Å) | force on H, away from its neighbour (eV/Å) | energy above the relaxed shape (eV) |
| --- | --- | --- | --- | --- | --- |
| Cc1ccc(N[C@H](C(=O)O)[S@](C)=O)cc1 | C1–H18 | 1.08 | 1.41 | -4.37 | 0.98 |
| NCC(=O)/C=C(\O)S | C5–H13 | 1.08 | 0.95 | 6.75 | 0.38 |
| CC(C)[C@H]1CC[C@H](Cl)C1=O | C7–H23 | 1.09 | 1.41 | -4.58 | 1.01 |

Cc1ccc(N[C@H](C(=O)O)[S@](C)=O)cc1

28
positions, forces
C -2.11 -3.35 -2.12 2.42 -2.13 -1.17
C -1.43 -2.36 -1.21 0.10 -0.27 -0.18
C -0.95 -1.15 -1.70 0.01 0.04 -0.01
C -0.29 -0.24 -0.87 -0.03 -0.03 -0.03
C -0.08 -0.53 0.47 0.01 0.04 0.02
N 0.54 0.35 1.38 -0.01 -0.04 -0.02
C 1.44 1.35 0.94 0.00 0.03 -0.01
C 2.80 1.23 1.65 0.02 -0.03 0.02
O 3.05 0.29 2.34 -0.01 0.02 -0.01
O 3.66 2.22 1.43 -0.01 0.01 -0.01
S 0.78 3.04 1.30 0.00 0.01 0.01
C -0.62 2.99 0.19 0.01 -0.02 -0.02
O 1.78 3.97 0.67 -0.01 -0.01 0.00
C -0.57 -1.74 0.97 -0.02 -0.02 0.01
C -1.23 -2.64 0.14 -0.02 -0.04 0.07
H -2.87 -3.91 -1.58 0.22 -0.22 -0.09
H -2.59 -2.85 -2.96 0.22 -0.19 -0.14
H -1.18 -4.28 -2.64 -2.92 2.83 1.60
H -1.09 -0.90 -2.74 0.01 0.00 -0.01
H 0.06 0.69 -1.30 0.00 0.01 -0.01
H 0.94 -0.14 2.17 0.00 0.00 0.00
H 1.62 1.35 -0.14 0.00 -0.01 0.01
H 3.20 2.97 1.00 0.01 -0.01 0.00
H -1.16 3.92 0.32 -0.01 0.01 0.01
H -0.24 2.92 -0.83 -0.01 0.00 0.00
H -1.25 2.14 0.44 0.00 0.01 0.00
H -0.42 -1.98 2.02 -0.01 0.00 -0.02
H -1.59 -3.57 0.55 0.02 0.02 -0.02

NCC(=O)/C=C(\O)S

15
positions, forces
N 0.00 -0.25 2.91 0.01 0.00 0.02
C -0.64 -0.49 1.64 0.00 -0.01 -0.02
C 0.09 0.01 0.41 0.08 0.06 -0.07
O 1.19 0.58 0.53 0.02 0.01 0.04
C -0.52 -0.21 -0.87 5.75 3.02 0.41
C 0.10 0.24 -2.00 0.15 0.07 0.08
O 1.27 0.85 -1.97 -0.02 -0.01 -0.04
S -0.60 0.02 -3.58 -0.01 -0.01 -0.01
H 0.93 -0.67 2.90 0.00 0.00 0.00
H 0.16 0.74 3.02 0.00 -0.01 -0.01
H -0.81 -1.57 1.51 0.00 0.00 0.01
H -1.63 -0.04 1.64 -0.02 0.01 0.00
H -1.36 -0.65 -0.93 -5.96 -3.13 -0.43
H 1.52 0.89 -1.00 -0.01 -0.01 0.02
H 0.42 0.61 -4.22 0.00 0.00 0.00

CC(C)[C@H]1CC[C@H](Cl)C1=O

23
positions, forces
C -1.76 -1.62 0.82 0.01 -0.02 0.00
C -0.76 -0.50 1.08 0.02 0.01 0.04
C -1.43 0.87 0.96 -0.03 -0.01 -0.04
C 0.46 -0.64 0.16 0.02 -0.01 -0.02
C 0.23 -0.35 -1.33 0.05 -0.01 0.01
C 0.89 1.02 -1.59 0.05 0.22 -0.09
C 2.08 1.05 -0.66 1.67 3.52 0.70
Cl 3.42 0.04 -1.31 -0.11 0.16 0.08
C 1.57 0.33 0.58 0.18 0.25 0.26
O 1.94 0.53 1.71 -0.06 -0.07 -0.06
H -1.31 -2.60 0.96 0.00 0.01 0.00
H -2.61 -1.54 1.50 0.01 0.00 0.00
H -2.15 -1.57 -0.20 -0.01 0.00 0.00
H -0.38 -0.60 2.10 0.00 0.00 -0.02
H -0.73 1.68 1.18 0.01 0.02 0.00
H -1.82 1.02 -0.05 0.01 0.00 0.02
H -2.26 0.94 1.65 0.00 0.00 0.00
H 0.86 -1.65 0.30 0.00 0.02 0.00
H 0.72 -1.11 -1.94 0.00 0.00 0.00
H -0.82 -0.35 -1.59 -0.01 0.02 0.00
H 1.16 1.18 -2.63 0.00 0.00 0.04
H 0.21 1.82 -1.29 0.00 -0.01 0.00
H 2.62 2.32 -0.36 -1.83 -4.10 -0.90